Enthalpies of isomers, computed (gas phase, 298.15 K, ±0.8 kcal/mol):

C16H20O

{"isomer": "O=C1CC[C@@H](Cc2ccccc2)C[C@H]1C1CC1", "relative_enthalpy_kcal_per_mol": 0.0}
{"isomer": "C=C[C@@H](CC(C)=O)C[C@H](C=C)c1ccccc1", "relative_enthalpy_kcal_per_mol": 12.7}
{"isomer": "C=CO[C@@H](/C=C/C1CCC1)c1ccc(C)cc1", "relative_enthalpy_kcal_per_mol": 38.1}
{"isomer": "C=C(CO/C=C\\Cc1ccccc1)C1CCC1", "relative_enthalpy_kcal_per_mol": 39.8}

C15H19N5O2

{"isomer": "O=C(Nc1nncn1CO[C@@H]1CCCCN1)c1ccccc1", "relative_enthalpy_kcal_per_mol": 0.0}
{"isomer": "C=Cc1cc(C)c(OCC(=O)c2cn(C)nc2C)nc1NN", "relative_enthalpy_kcal_per_mol": 30.3}
{"isomer": "CC(C)(C)c1cccc(CO)c1C(=O)/C=C/n1nnc(N)n1", "relative_enthalpy_kcal_per_mol": 30.9}
{"isomer": "COc1[nH]c(/C=N/c2nnon2)c2c1[C@@H]1CCCCC[C@H]1C2", "relative_enthalpy_kcal_per_mol": 68.8}